**Bond dissociation enthalpy by substituent, computed (gas phase, 298.15 K, ±2 kJ/mol)**

substituent: molecule | product | bond dissociation enthalpy (kJ/mol)
carboxymethyl: O=C(O)Cc1cccc([N+](=O)[O-])c1 | O=C(O)Cc1c[c]cc([N+](=O)[O-])c1 + [H] | 475
methyl: Cc1cccc([N+](=O)[O-])c1 | Cc1c[c]cc([N+](=O)[O-])c1 + [H] | 474
aminomethyl: NCc1cccc([N+](=O)[O-])c1 | NCc1c[c]cc([N+](=O)[O-])c1 + [H] | 474
chloro: O=[N+]([O-])c1cccc(Cl)c1 | O=[N+]([O-])c1c[c]cc(Cl)c1 + [H] | 476
cyclobutyl: O=[N+]([O-])c1cccc(C2CCC2)c1 | O=[N+]([O-])c1c[c]cc(C2CCC2)c1 + [H] | 474
carbamoyl: NC(=O)c1cccc([N+](=O)[O-])c1 | NC(=O)c1c[c]cc([N+](=O)[O-])c1 + [H] | 476
mercapto: O=[N+]([O-])c1cccc(S)c1 | O=[N+]([O-])c1c[c]cc(S)c1 + [H] | 475
formyl: O=Cc1cccc([N+](=O)[O-])c1 | O=Cc1c[c]cc([N+](=O)[O-])c1 + [H] | 476
dimethylamino: CN(C)c1cccc([N+](=O)[O-])c1 | CN(C)c1c[c]cc([N+](=O)[O-])c1 + [H] | 472
acetamido: CC(=O)Nc1cccc([N+](=O)[O-])c1 | CC(=O)Nc1c[c]cc([N+](=O)[O-])c1 + [H] | 474
chloromethyl: O=[N+]([O-])c1cccc(CCl)c1 | O=[N+]([O-])c1c[c]cc(CCl)c1 + [H] | 476
4-cyanophenyl: N#Cc1ccc(-c2cccc([N+](=O)[O-])c2)cc1 | N#Cc1ccc(-c2c[c]cc([N+](=O)[O-])c2)cc1 + [H] | 476

carbamoyl: CSc1cccc(NC(=O)CC(N)=O)c1 | CSc1cccc([N]C(=O)CC(N)=O)c1 + [H] | 405
bromo: CSc1cccc(NC(=O)CBr)c1 | CSc1cccc([N]C(=O)CBr)c1 + [H] | 406
methoxy: COCC(=O)Nc1cccc(SC)c1 | COCC(=O)[N]c1cccc(SC)c1 + [H] | 421
amino: CSc1cccc(NC(=O)CN)c1 | CSc1cccc([N]C(=O)CN)c1 + [H] | 412
chloro: CSc1cccc(NC(=O)CCl)c1 | CSc1cccc([N]C(=O)CCl)c1 + [H] | 411
hydroxymethyl: CSc1cccc(NC(=O)CCO)c1 | CSc1cccc([N]C(=O)CCO)c1 + [H] | 403
nitro: CSc1cccc(NC(=O)C[N+](=O)[O-])c1 | CSc1cccc([N]C(=O)C[N+](=O)[O-])c1 + [H] | 405
formyl: CSc1cccc(NC(=O)CC=O)c1 | CSc1cccc([N]C(=O)CC=O)c1 + [H] | 411
vinyl: C=CCC(=O)Nc1cccc(SC)c1 | C=CCC(=O)[N]c1cccc(SC)c1 + [H] | 407
methylthio: CSCC(=O)Nc1cccc(SC)c1 | CSCC(=O)[N]c1cccc(SC)c1 + [H] | 415
dimethylamino: CSc1cccc(NC(=O)CN(C)C)c1 | CSc1cccc([N]C(=O)CN(C)C)c1 + [H] | 422
isopropyl: CSc1cccc(NC(=O)CC(C)C)c1 | CSc1cccc([N]C(=O)CC(C)C)c1 + [H] | 404

methoxycarbonyl: COC(=O)c1ccnc(S)c1 | COC(=O)c1c[c]nc(S)c1 + [H] | 453
hydroxymethyl: OCc1ccnc(S)c1 | OCc1c[c]nc(S)c1 + [H] | 452
methoxy: COc1ccnc(S)c1 | COc1c[c]nc(S)c1 + [H] | 451
carbamoyl: NC(=O)c1ccnc(S)c1 | NC(=O)c1c[c]nc(S)c1 + [H] | 452
nitro: O=[N+]([O-])c1ccnc(S)c1 | O=[N+]([O-])c1c[c]nc(S)c1 + [H] | 456
methyl: Cc1ccnc(S)c1 | Cc1c[c]nc(S)c1 + [H] | 451
phenyl: Sc1cc(-c2ccccc2)ccn1 | Sc1cc(-c2ccccc2)c[c]n1 + [H] | 452
ethyl: CCc1ccnc(S)c1 | CCc1c[c]nc(S)c1 + [H] | 451
vinyl: C=Cc1ccnc(S)c1 | C=Cc1c[c]nc(S)c1 + [H] | 452
amino: Nc1ccnc(S)c1 | Nc1c[c]nc(S)c1 + [H] | 451
formyl: O=Cc1ccnc(S)c1 | O=Cc1c[c]nc(S)c1 + [H] | 453
dimethylamino: CN(C)c1ccnc(S)c1 | CN(C)c1c[c]nc(S)c1 + [H] | 451